# Calculated geometry (isolated molecules, Å, at the energy minimum)

23
C6H11BO4S
O 0.7045 -0.1430 -2.3380
H 0.9201 -2.2868 -0.7982
H 1.9565 -2.4265 0.6257
H -2.7212 0.9533 -1.4108
S -1.8528 -1.0342 -0.4640
C 1.2872 -0.3642 0.2131
O -1.0697 1.5509 -0.4160
O -0.0238 -2.2025 1.0402
H 0.5021 0.1224 2.1736
C 0.1380 0.1035 1.1425
H 0.3418 2.2236 0.8476
H 0.0092 -0.7726 -2.1172
B 1.3269 0.3248 -1.2219
H 2.0669 1.8017 -2.2196
C -2.2128 0.7490 -0.4731
C -0.8337 -1.0685 1.0720
O 2.1251 1.4258 -1.3379
H -1.4988 -1.1461 1.9297
H -1.1750 1.7419 1.6313
H -2.8797 0.9782 0.3638
C 1.1070 -1.8960 0.2034
H 2.2299 -0.1098 0.6987
C -0.4476 1.4751 0.8551
SMILES: OB(O)[C@@H]1CO[C@@H]2SCOC[C@@H]21

23
C6H11BO4S
B 1.1371 1.7704 0.8801
C -0.2935 -1.2793 1.1889
C -1.4076 -0.3497 -0.9474
H -0.2352 2.5114 -1.2683
H -1.3048 0.5701 0.9566
H 0.3156 -0.9726 2.0371
O -1.3247 0.8444 -1.6733
C -0.2917 -2.8190 -0.5486
C -0.0470 1.4474 -1.4109
H 0.2758 -3.6492 -0.9589
H -2.4608 -0.5869 -0.8102
H 0.5996 1.3172 -2.2790
H -1.2065 -1.7480 1.5762
O 2.3338 2.4069 0.6962
H 0.8874 2.7219 2.5463
H 1.3044 0.0474 -0.4861
O 0.4342 2.0696 2.0066
C 0.5355 0.7510 -0.1574
O 0.4621 -2.2475 0.4831
H -1.2456 -3.1878 -0.1572
C -0.6570 -0.0665 0.3480
H 2.7956 2.1317 -0.0953
S -0.6069 -1.6830 -1.9268
SMILES: OB(O)[C@@H]1CO[C@H]2SCOC[C@H]21

43
C12H21BN4O3S2
H 3.4290 1.5904 -1.7980
C -1.2402 -1.8336 0.5129
H -3.2708 -2.2758 1.0186
H 0.9659 1.7687 -0.0305
C 1.9556 -0.9742 2.4871
C 1.1035 -0.9501 -0.0556
H 0.4717 -2.5344 2.4235
C -2.4610 -1.6641 1.4175
H -2.2327 -2.0574 2.4091
H -1.5854 -3.9090 -0.5952
N -3.2952 1.3455 -1.6992
C 0.5131 -1.4470 2.3270
N -2.5514 0.8147 -0.7124
S -0.7532 -3.5960 0.4024
C 1.9989 1.4529 -0.2046
C 1.9471 0.1789 -2.4037
N -4.5174 1.2854 -1.2976
H -0.3801 0.0353 1.0744
H -1.5542 0.7008 -0.8466
H -0.1071 -1.0281 3.1199
B 1.6745 2.7725 -2.3459
C 2.3443 1.4898 -1.7071
H 1.7452 0.3172 -3.4659
H 2.7300 -0.5753 -2.3238
H 1.8965 4.6482 -2.7600
H 3.1658 -0.3174 0.1403
H -1.5123 -1.5477 -0.5030
H 2.2066 -0.8014 3.5303
C 2.1768 0.0786 0.4067
O 2.1307 0.2590 1.8139
C -2.9545 -0.2183 1.5661
H -0.0924 1.9879 -2.7132
H -3.8361 -0.2109 2.2038
O 0.3926 2.8097 -2.8123
H 1.5510 -1.9417 -0.1388
H 2.6338 2.1513 0.3383
S 0.4437 -0.5484 -1.7093
O 2.4059 3.9174 -2.4009
N -4.5970 0.7177 -0.0645
C -3.3626 0.4251 0.2865
H 2.6575 -1.7151 2.0881
H -2.2000 0.3969 2.0583
C -0.0364 -0.9978 0.9631
SMILES: OB(O)[C@@H]1CS[C@@H]2[C@@H]([C@@H](S)CCc3nnn[nH]3)CCO[C@@H]2C1

24
C5H12B2O4S
C -0.4869 0.7899 -1.2987
O -0.9905 -2.6814 1.6234
H 0.9077 -0.9881 0.3112
H -1.7698 0.4665 0.4113
H 1.5262 0.5076 2.2098
H -1.3626 1.0305 -1.9108
C 0.1186 -0.4650 0.8689
H 0.4280 2.7460 -1.5964
S 1.5004 1.9077 0.3199
C 0.7374 0.7740 1.5087
O -0.3422 -1.1643 3.2732
B -0.4280 -1.4796 1.9529
H 0.5699 -1.4145 -3.5921
C -0.9869 -0.0775 -0.1293
H -0.0191 1.3274 2.0676
C 0.0763 2.1137 -0.7815
H -0.7025 -1.8585 3.8300
O -0.0922 -0.9247 -3.0988
O 1.8481 0.0090 -2.1846
B 0.4905 -0.0515 -2.2244
H -1.4596 -0.9730 -0.5396
H 2.1518 0.5790 -1.4625
H -1.0229 -2.8420 0.6804
H -0.6915 2.6689 -0.2384
SMILES: OB(O)[C@@H]1CSC[C@@H](B(O)O)C1